Geometry and vibrations, computed (gas phase, Å, at the energy minimum):

CN/C(=N/O)[C@@](C)(Oc1ccco1)[C@@H]1CCC[C@H](Cl)C1, C14H21ClN2O3:

41
CN/C(=N/O)[C@@](C)(Oc1ccco1)[C@@H]1CCC[C@H](Cl)C1 C14H21ClN2O3
H -1.30 3.83 -3.02
C 0.81 -4.24 1.36
H -1.48 0.77 -0.34
H 1.14 -5.72 -0.19
H -1.19 0.85 3.88
C -0.37 0.60 -2.17
C 1.69 -0.57 -0.34
H 1.15 2.31 -0.60
C 0.13 -0.00 1.64
H -2.24 1.57 -2.60
N -1.12 -0.28 2.14
H 0.05 2.39 0.77
C 0.81 -4.74 0.11
H -1.13 1.52 -3.97
C -1.33 -0.18 3.57
C 0.28 -3.71 -0.74
H 0.13 -3.72 -1.80
C 0.00 -2.67 0.09
N 0.96 0.56 2.44
H -0.64 -0.80 4.14
H -1.55 -1.08 1.70
O -0.55 -1.47 -0.14
C -0.72 3.27 -1.04
C 0.28 -0.29 0.14
C -0.69 3.07 -2.54
H -0.74 -0.39 -2.41
H 2.26 0.35 -0.43
H -2.36 -0.47 3.78
C 0.10 2.22 -0.30
H -1.74 3.26 -0.67
H 1.64 -1.06 -1.31
C -1.19 1.67 -2.89
H 2.61 1.40 2.55
H 1.12 -4.63 2.32
H 0.67 0.66 -2.50
C -0.43 0.82 -0.65
O 2.15 0.99 1.81
Cl -0.09 4.90 -0.63
H 2.22 -1.22 0.36
H 0.34 3.20 -2.89
O 0.31 -2.97 1.38

Harmonic vibrations (cm^-1): 32, 39, 46, 56, 70, 81, 125, 149, 156, 182, 194, 211, 230, 238, 282, 286, 295, 315, 317, 332, 353, 355, 364, 385, 439, 464, 476, 499, 527, 562, 603, 613, 643, 688, 712, 725, 744, 760, 778, 804, 838, 873, 874, 880, 888, 894, 919, 952, 959, 967, 996, 1000, 1026, 1054, 1068, 1096, 1100, 1112, 1121, 1146, 1155, 1160, 1180, 1187, 1194, 1221, 1243, 1253, 1259, 1280, 1291, 1304, 1307, 1328, 1344, 1363, 1380, 1384, 1391, 1406, 1408, 1418, 1426, 1462, 1484, 1487, 1491, 1495, 1496, 1501, 1508, 1512, 1541, 1559, 1660, 1690, 3021, 3024, 3026, 3035, 3038, 3050, 3066, 3074, 3084, 3098, 3101, 3106, 3115, 3143, 3146, 3174, 3262, 3277, 3296, 3628, 3853
Zero-point energy: 216.3 kcal/mol
Entropy at 298.15 K (vibrations below 60 cm^-1 counted as 60): 604.5 J/(mol K)
Rotational constants (GHz): 0.537, 0.192, 0.163

CN/C(=N\O)[C@@](C)(Oc1ccco1)[C@@H]1CCC[C@@H](Cl)C1, C14H21ClN2O3:

41
CN/C(=N\O)[C@@](C)(Oc1ccco1)[C@@H]1CCC[C@@H](Cl)C1 C14H21ClN2O3
N -1.15 -0.15 1.79
H 1.04 -1.08 0.64
H 2.78 -4.07 -1.47
C 0.20 2.53 0.64
H -0.94 0.17 -2.35
Cl 1.14 -3.85 0.85
N -2.48 0.01 -0.20
H 2.56 0.18 -0.86
H -1.12 1.78 -1.69
C -0.45 0.93 -1.74
H 1.15 5.35 1.73
H -1.96 2.66 0.34
C -0.02 -2.11 -0.90
H 3.22 -2.08 -0.06
H -2.61 1.07 2.72
H -0.21 0.12 2.05
C -1.38 0.09 0.47
H -0.32 -1.96 -1.94
C -0.13 0.38 -0.36
C -0.80 4.45 1.11
O 0.70 1.32 0.36
C -1.03 3.11 0.64
C 2.03 -0.70 -1.21
H 0.30 -4.20 -1.29
C 0.75 -0.89 -0.40
C 0.52 4.56 1.36
O -3.56 -0.42 0.61
H -1.54 5.22 1.25
C -2.12 0.11 2.85
H -0.92 -2.28 -0.32
H -2.88 -0.67 2.88
C 0.84 -3.37 -0.87
O 1.15 3.38 1.07
C 2.91 -1.94 -1.10
H -4.28 -0.42 -0.02
H 3.82 -1.80 -1.69
H 1.94 -3.07 -2.65
H -1.58 0.12 3.79
H 0.48 1.23 -2.22
H 1.78 -0.54 -2.26
C 2.17 -3.18 -1.58

Harmonic vibrations (cm^-1): 27, 36, 52, 62, 71, 72, 110, 136, 149, 171, 199, 207, 219, 248, 270, 279, 289, 291, 323, 332, 352, 366, 371, 376, 386, 450, 481, 508, 574, 602, 608, 614, 656, 668, 695, 722, 729, 761, 790, 818, 866, 868, 878, 884, 892, 905, 919, 940, 950, 961, 989, 1013, 1036, 1056, 1061, 1079, 1103, 1114, 1120, 1142, 1152, 1171, 1177, 1183, 1192, 1223, 1240, 1254, 1271, 1288, 1301, 1304, 1324, 1331, 1346, 1367, 1382, 1386, 1393, 1396, 1415, 1422, 1433, 1472, 1475, 1482, 1492, 1497, 1498, 1501, 1510, 1521, 1565, 1573, 1636, 1727, 3019, 3024, 3027, 3045, 3047, 3048, 3074, 3090, 3096, 3100, 3103, 3107, 3126, 3155, 3168, 3171, 3262, 3278, 3301, 3598, 3850
Zero-point energy: 216.5 kcal/mol
Entropy at 298.15 K (vibrations below 60 cm^-1 counted as 60): 608.4 J/(mol K)
Rotational constants (GHz): 0.483, 0.210, 0.177

NCc1ccc(C=O)[nH]1, C6H8N2O:

17
NCc1ccc(C=O)[nH]1 C6H8N2O
H 0.73 0.58 -1.25
C -1.32 0.15 -0.96
N -0.00 0.30 -0.62
H 3.48 0.11 0.69
H 2.61 -1.13 0.10
C -1.99 -0.30 0.17
H 1.57 -0.56 2.19
N 2.57 -0.15 0.32
H -2.87 0.26 -2.45
O -1.06 0.79 -3.20
H -1.22 -0.74 2.22
C -1.79 0.42 -2.30
C 1.53 0.10 1.32
C -1.04 -0.41 1.20
C 0.18 -0.03 0.68
H 1.66 1.12 1.68
H -3.04 -0.52 0.22

Harmonic vibrations (cm^-1): 73, 126, 140, 188, 259, 278, 350, 451, 513, 624, 631, 673, 701, 781, 796, 857, 875, 976, 1007, 1009, 1022, 1054, 1078, 1174, 1203, 1250, 1310, 1331, 1386, 1411, 1470, 1480, 1513, 1541, 1609, 1662, 1719, 2964, 3016, 3063, 3244, 3258, 3511, 3602, 3639
Zero-point energy: 86.9 kcal/mol
Entropy at 298.15 K (vibrations below 60 cm^-1 counted as 60): 378.3 J/(mol K)
Rotational constants (GHz): 2.975, 1.147, 0.845